**Geometry and vibrations, calculated (gas phase, Å, at the energy minimum)**

O=C(O)[C@H](CCF)Oc1ccccc1, C10H11FO3:

Frequencies (harmonic, cm-1): 39, 48, 58, 68, 103, 162, 198, 222, 279, 321, 345, 388, 420, 472, 515, 559, 603, 625, 633, 690, 705, 732, 765, 804, 841, 848, 912, 917, 953, 984, 1002, 1015, 1046, 1067, 1082, 1108, 1122, 1142, 1172, 1201, 1232, 1240, 1263, 1278, 1326, 1341, 1363, 1373, 1401, 1414, 1427, 1481, 1494, 1528, 1534, 1641, 1652, 1843, 3055, 3064, 3082, 3114, 3152, 3188, 3195, 3205, 3214, 3222, 3705
Zero-point energy: 124.6 kcal/mol
Entropy at 298.15 K (vibrations below 60 cm^-1 counted as 60): 475.0 J/(mol K)
Rotational constants (GHz): 1.073, 0.450, 0.336

25
O=C(O)[C@H](CCF)Oc1ccccc1
O 0.77 0.52 -0.75
C -2.11 2.71 -0.81
F 0.11 -2.49 1.83
H -0.89 -0.32 1.27
H 1.89 -3.05 1.05
H -2.45 3.55 -1.40
H -3.02 0.77 1.80
H -0.29 2.47 -1.94
H 2.55 1.10 -1.09
H 0.45 -3.88 0.41
C -2.42 1.15 0.98
C 0.86 -2.93 0.73
C -0.90 2.11 -1.12
C 1.33 -0.55 0.02
C -2.88 2.23 0.25
C 0.73 -1.90 -0.37
O 3.31 0.55 -0.85
C 2.83 -0.52 -0.21
C -0.45 1.03 -0.37
H -0.32 -1.75 -0.61
H -3.82 2.70 0.49
O 3.54 -1.41 0.18
H 1.22 -2.27 -1.27
C -1.21 0.53 0.69
H 1.17 -0.36 1.08

O=C(O)[C@H](CCF)c1ccc(Cl)cc1, C10H10ClFO2:

Frequencies (harmonic, cm-1): 34, 39, 43, 70, 102, 142, 164, 175, 269, 301, 346, 355, 394, 416, 465, 500, 549, 588, 636, 662, 662, 730, 768, 794, 844, 849, 887, 915, 963, 982, 990, 1036, 1068, 1095, 1117, 1122, 1130, 1165, 1201, 1217, 1230, 1270, 1287, 1313, 1328, 1362, 1382, 1416, 1430, 1446, 1478, 1522, 1531, 1622, 1645, 1808, 3058, 3066, 3094, 3110, 3123, 3180, 3186, 3212, 3214, 3765
Zero-point energy: 115.6 kcal/mol
Entropy at 298.15 K (vibrations below 60 cm^-1 counted as 60): 487.0 J/(mol K)
Rotational constants (GHz): 0.902, 0.341, 0.286

24
O=C(O)[C@H](CCF)c1ccc(Cl)cc1
H -3.31 0.99 0.88
H 1.87 3.29 -1.07
H 0.46 -2.94 -2.02
H -0.24 -0.57 -2.27
C -0.02 0.25 0.37
H 1.29 -0.52 1.88
C 0.65 -2.20 -1.23
F 1.86 -2.52 -0.64
H -1.58 1.03 -0.89
H 1.48 -0.77 -2.57
C 1.02 0.23 -0.72
C -1.97 0.22 2.36
H -0.12 -2.29 -0.47
O 1.91 2.43 -0.64
H -0.44 -0.55 3.65
C -2.30 0.66 1.09
C 0.71 -0.81 -1.80
Cl -3.18 0.19 3.60
C 0.29 -0.18 1.66
O 0.51 1.97 -2.32
C -1.33 0.68 0.10
H 1.99 0.01 -0.27
C 1.11 1.61 -1.34
C -0.68 -0.21 2.66

O=C(O)[C@H](CCF)c1ccc(F)cc1, C10H10F2O2:

Frequencies (harmonic, cm-1): 37, 40, 44, 79, 105, 151, 184, 187, 295, 322, 380, 417, 423, 428, 480, 515, 566, 609, 637, 663, 705, 733, 793, 833, 836, 854, 889, 915, 957, 980, 987, 1036, 1068, 1096, 1112, 1127, 1164, 1181, 1217, 1230, 1268, 1270, 1289, 1320, 1326, 1363, 1382, 1416, 1430, 1456, 1478, 1522, 1552, 1644, 1658, 1808, 3056, 3066, 3094, 3109, 3123, 3182, 3188, 3216, 3217, 3766
Zero-point energy: 116.5 kcal/mol
Entropy at 298.15 K (vibrations below 60 cm^-1 counted as 60): 476.3 J/(mol K)
Rotational constants (GHz): 0.902, 0.458, 0.364

24
O=C(O)[C@H](CCF)c1ccc(F)cc1
F -1.12 0.95 -4.17
C -0.79 0.56 -2.93
C -1.65 0.85 -1.89
C 1.72 1.38 1.37
C -0.11 -0.25 -0.37
H 1.04 -0.33 -3.58
F 2.86 0.60 1.27
C 0.40 -0.12 -2.74
H 1.49 1.76 0.38
H 1.95 2.22 2.04
H 1.66 -1.06 -1.27
H -0.30 1.18 2.01
O -1.73 -1.03 2.32
H 0.84 0.21 2.93
C 0.59 0.55 1.92
H -2.57 1.38 -2.08
C 0.28 -0.66 1.04
C 0.73 -0.53 -1.45
C -1.31 0.44 -0.60
H 1.16 -1.30 0.97
H -1.54 -3.20 1.67
O -0.76 -2.77 1.29
H -1.97 0.65 0.22
C -0.84 -1.47 1.64

O=C(O)[C@H](CCO)Cc1ccccc1, C11H14O3:

Frequencies (harmonic, cm-1): 32, 37, 55, 69, 103, 137, 175, 216, 217, 296, 338, 350, 410, 411, 470, 504, 538, 574, 609, 628, 646, 712, 745, 769, 811, 850, 861, 866, 919, 930, 960, 989, 1006, 1019, 1048, 1051, 1055, 1094, 1116, 1124, 1158, 1171, 1179, 1199, 1234, 1238, 1281, 1295, 1324, 1340, 1353, 1370, 1378, 1400, 1434, 1437, 1483, 1488, 1498, 1522, 1534, 1633, 1654, 1800, 3021, 3041, 3042, 3066, 3082, 3093, 3098, 3167, 3172, 3187, 3196, 3208, 3767, 3813
Zero-point energy: 147.4 kcal/mol
Entropy at 298.15 K (vibrations below 60 cm^-1 counted as 60): 486.5 J/(mol K)
Rotational constants (GHz): 1.287, 0.366, 0.336

28
O=C(O)[C@H](CCO)Cc1ccccc1
C 0.72 1.59 -2.91
H -0.26 -1.95 -1.12
H 1.71 0.94 2.26
H -0.29 3.36 -3.57
C -0.18 0.11 1.67
H 1.14 -3.99 1.29
C -0.58 -1.08 -0.54
O 1.23 -3.14 0.84
C 0.84 0.47 2.73
C -0.51 0.15 -1.40
H -0.43 1.01 1.10
C -1.58 1.04 -1.47
H 1.63 1.79 -3.47
H -2.49 0.83 -0.91
H 1.33 -0.76 0.40
O -0.45 -2.69 2.24
C 0.64 0.44 -2.13
C 0.31 -2.32 1.38
C -1.51 2.19 -2.25
H 1.48 -0.25 -2.09
H 0.41 1.20 3.43
H 0.60 -1.18 3.73
C 0.31 -0.97 0.72
H -2.35 2.87 -2.29
C -0.35 2.47 -2.97
O 1.35 -0.65 3.43
H -1.61 -1.26 -0.23
H -1.11 -0.24 2.14

O=C(O)[C@H](CCc1ccccc1)c1cccs1, C14H14O2S:

Frequencies (harmonic, cm-1): 15, 18, 34, 41, 47, 86, 108, 126, 218, 223, 252, 301, 328, 347, 410, 473, 501, 510, 562, 591, 607, 628, 629, 643, 706, 711, 712, 760, 762, 771, 824, 849, 857, 860, 874, 884, 920, 928, 987, 1004, 1019, 1029, 1050, 1058, 1062, 1084, 1094, 1106, 1138, 1148, 1173, 1198, 1214, 1237, 1253, 1289, 1299, 1322, 1339, 1351, 1366, 1389, 1398, 1418, 1473, 1480, 1489, 1501, 1534, 1573, 1634, 1655, 1810, 3034, 3052, 3069, 3080, 3109, 3166, 3168, 3185, 3194, 3207, 3209, 3225, 3257, 3764
Zero-point energy: 155.8 kcal/mol
Entropy at 298.15 K (vibrations below 60 cm^-1 counted as 60): 534.4 J/(mol K)
Rotational constants (GHz): 0.764, 0.200, 0.182

31
O=C(O)[C@H](CCc1ccccc1)c1cccs1
H 1.21 3.07 0.90
C -2.70 -1.93 -0.28
C 2.70 2.51 2.34
H 0.01 -0.78 0.31
C 1.97 1.10 0.52
H 0.82 1.78 -1.14
C 3.59 1.53 2.77
H 4.21 1.70 3.63
C 1.90 2.30 1.23
O 0.21 -2.09 -1.95
O -0.91 -1.04 -3.58
H -4.46 -2.99 0.56
H -0.77 0.78 0.49
C -4.07 -2.11 0.06
C -4.85 -1.06 -0.32
C -1.15 -0.18 -1.38
C 1.06 0.84 -0.65
H -1.92 -2.65 -0.08
H -5.91 -0.93 -0.19
C -0.52 -1.21 -2.30
C -0.23 0.14 -0.21
C 2.86 0.12 0.95
C -2.47 -0.74 -0.91
H -1.34 0.72 -1.97
H 2.64 3.45 2.88
H -0.52 -1.77 -4.08
S -3.92 0.16 -1.09
C 3.67 0.33 2.07
H 1.58 0.21 -1.38
H 4.36 -0.44 2.39
H 2.92 -0.82 0.41

O=C(O)[C@H](CCl)C1CCC1, C7H11ClO2:

Frequencies (harmonic, cm-1): 43, 64, 79, 113, 120, 179, 255, 280, 343, 410, 481, 591, 639, 650, 745, 762, 790, 822, 839, 915, 940, 967, 983, 1004, 1047, 1108, 1125, 1152, 1160, 1205, 1215, 1237, 1260, 1268, 1272, 1291, 1296, 1308, 1346, 1388, 1434, 1480, 1484, 1492, 1518, 1814, 3052, 3056, 3064, 3074, 3083, 3098, 3118, 3124, 3139, 3165, 3760
Zero-point energy: 109.6 kcal/mol
Entropy at 298.15 K (vibrations below 60 cm^-1 counted as 60): 429.5 J/(mol K)
Rotational constants (GHz): 1.596, 0.749, 0.576

21
O=C(O)[C@H](CCl)C1CCC1
C -1.12 -1.45 -0.13
Cl -0.32 1.97 3.10
O 0.99 2.57 -0.56
H 1.83 3.02 -0.73
H 1.00 -1.07 0.19
H -0.84 -0.20 2.38
C 0.03 -0.47 -1.66
C 0.03 0.78 0.67
H -1.62 -1.88 -2.30
C -0.02 0.49 2.15
C 0.11 -0.52 -0.12
C 1.25 1.61 0.35
H -2.04 -0.87 -0.05
C -0.79 -1.78 -1.61
H -0.86 1.33 0.36
H 0.92 0.07 2.49
H 0.96 -0.47 -2.22
O 2.35 1.42 0.80
H -0.58 0.37 -1.99
H -0.14 -2.65 -1.68
H -1.15 -2.27 0.58